**Conformers, calculated (gas phase, atoms numbered as in the SMILES, hydrogens last, machine-learned potential, ±0.1 kcal/mol)**

CS(=O)(=O)[C@]1(/N=C\c2ccccn2)CC[C@]2(Br)NSC[C@H]2C1

conformer: shape, relative energy (kcal/mol)
1: C1-S2-C5-N6 48°; S2-C5-N6-C7 105°; N6-C7-C8-C9 -70°; S2 on C5 axial; N6 on C5 equatorial; Br17 on C16 axial; N18 on C16 equatorial; C20 on C21 equatorial, 0.00
2: C1-S2-C5-N6 -53°; S2-C5-N6-C7 -105°; N6-C7-C8-C9 72°; S2 on C5 axial; N6 on C5 equatorial; Br17 on C16 axial; N18 on C16 equatorial; C20 on C21 equatorial, 0.36
3: C1-S2-C5-N6 44°; S2-C5-N6-C7 161°; N6-C7-C8-C9 -151°; S2 on C5 axial; N6 on C5 equatorial; Br17 on C16 axial; N18 on C16 equatorial; C20 on C21 equatorial, 0.52
4: C1-S2-C5-N6 -44°; S2-C5-N6-C7 -177°; N6-C7-C8-C9 -97°; S2 on C5 axial; N6 on C5 equatorial; Br17 on C16 axial; N18 on C16 equatorial; C20 on C21 equatorial, 1.27
5: C1-S2-C5-N6 -49°; S2-C5-N6-C7 -146°; N6-C7-C8-C9 -69°; S2 on C5 axial; N6 on C5 equatorial; Br17 on C16 axial; N18 on C16 equatorial; C20 on C21 equatorial, 2.25

CS(=O)(=O)[C@]1(NC(=O)c2ccc(NN)cn2)CCCSC1

1: C1-S2-C5-N6 177°; S2-C5-N6-C7 -90°; C5-N6-C7-O8 -10°; N6-C7-C9-C10 180°; C11-C12-N13-N14 24°; S2 on C5 equatorial; N6 on C5 axial; hydrogen bond N6-H···N16 2.11 Å, 0.00
2: C1-S2-C5-N6 54°; S2-C5-N6-C7 -88°; C5-N6-C7-O8 4°; N6-C7-C9-C10 -179°; C11-C12-N13-N14 162°, 0.62
3: C1-S2-C5-N6 -87°; S2-C5-N6-C7 -180°; C5-N6-C7-O8 -8°; N6-C7-C9-C10 176°; C11-C12-N13-N14 -160°; S2 on C5 axial; N6 on C5 equatorial; hydrogen bond N6-H···O3 2.08 Å, 0.98
4: C1-S2-C5-N6 64°; S2-C5-N6-C7 -146°; C5-N6-C7-O8 12°; N6-C7-C9-C10 -178°; C11-C12-N13-N14 -22°; hydrogen bond N6-H···N16 2.10 Å, 2.37
5: C1-S2-C5-N6 163°; S2-C5-N6-C7 168°; C5-N6-C7-O8 -4°; N6-C7-C9-C10 176°; C11-C12-N13-N14 -23°; hydrogen bond N6-H···O4 2.20 Å, 4.44